Bond dissociation enthalpy by substituent (computed, gas phase, 298.15 K, from a machine-learned potential, ±0.5 kcal/mol)

substituent: molecule, product, bond dissociation enthalpy (kcal/mol)
vinyl: C=CCCCCCC=C, [CH2]C=C + [CH2]CCCC=C, 74.4
ethynyl: C#CCCCCCC=C, C#C[CH2] + [CH2]CCCC=C, 78.6
dimethylamino: C=CCCCCCN(C)C, [CH2]CCCC=C + [CH2]N(C)C, 80.5
methylthio: C=CCCCCCSC, [CH2]CCCC=C + [CH2]SC, 81.4
formyl: C=CCCCCCC=O, [CH2]CCCC=C + [CH2]C=O, 82.6
acetamido: C=CCCCCCNC(C)=O, [CH2]CCCC=C + [CH2]NC(C)=O, 83.1
mercapto: C=CCCCCCS, [CH2]CCCC=C + [CH2]S, 83.2
cyano: C=CCCCCCC#N, [CH2]CCCC=C + [CH2]C#N, 83.6
acetyl: C=CCCCCCC(C)=O, [CH2]CCCC=C + [CH2]C(C)=O, 84.0
carboxy: C=CCCCCCC(=O)O, [CH2]CCCC=C + [CH2]C(=O)O, 86.1
cyclopropyl: C=CCCCCCC1CC1, [CH2]CCCC=C + [CH2]C1CC1, 86.2
carbamoyl: C=CCCCCCC(N)=O, [CH2]CCCC=C + [CH2]C(N)=O, 86.4
methoxy: C=CCCCCCOC, [CH2]CCCC=C + [CH2]OC, 86.5
ethyl: C=CCCCCCCC, [CH2]CCCC=C + [CH2]CC, 88.2
chloro: C=CCCCCCCl, [CH2]CCCC=C + [CH2]Cl, 88.7
isopropyl: C=CCCCCCC(C)C, [CH2]CCCC=C + [CH2]C(C)C, 88.7
aminomethyl: C=CCCCCCCN, [CH2]CCCC=C + [CH2]CN, 88.8
hydroxymethyl: C=CCCCCCCO, [CH2]CCCC=C + [CH2]CO, 89.6
fluoro: C=CCCCCCF, [CH2]CCCC=C + [CH2]F, 91.9
methylsulfonyl: C=CCCCCCS(C)(=O)=O, [CH2]CCCC=C + [CH2]S(C)(=O)=O, 92.7